## Conformers, computed (gas phase, atoms numbered as in the SMILES, hydrogens last, ±0.1 kcal/mol)

### CC(=O)[C@H]1CO[C@H](CN)C1

conformer	shape	relative energy (kcal/mol)
1	C1-C2-C4-C5 110°; O6-C7-C8-N9 -62°; C7-C8-N9-H20 -176°	0.00
2	C1-C2-C4-C5 -178°; O6-C7-C8-N9 -63°; C7-C8-N9-H20 67°	0.08
3	C1-C2-C4-C5 73°; O6-C7-C8-N9 61°; C7-C8-N9-H20 -53°	0.44
4	C1-C2-C4-C5 158°; O6-C7-C8-N9 -59°; C7-C8-N9-H20 179°	0.46
5	C1-C2-C4-C5 154°; O6-C7-C8-N9 61°; C7-C8-N9-H20 -54°	0.77

### CC(=O)[C@H]1CO[C@@H](CN)C1

conformer	shape	relative energy (kcal/mol)
1	C1-C2-C4-C5 -170°; O6-C7-C8-N9 64°; C7-C8-N9-H20 -63°	0.00
2	C1-C2-C4-C5 -52°; O6-C7-C8-N9 60°; C7-C8-N9-H20 -67°	1.01
3	C1-C2-C4-C5 75°; O6-C7-C8-N9 56°; C7-C8-N9-H20 -60°	1.19
4	C1-C2-C4-C5 -60°; O6-C7-C8-N9 -62°; C7-C8-N9-H20 -63°	1.95
5	C1-C2-C4-C5 -173°; O6-C7-C8-N9 60°; C7-C8-N9-H20 179°	1.98

### CC(=O)[C@H]1CO[C@H](CO)C1

conformer	shape	relative energy (kcal/mol)
1	C1-C2-C4-C5 81°; O6-C7-C8-O9 -59°; C7-C8-O9-H20 54°	0.00
2	C1-C2-C4-C5 176°; O6-C7-C8-O9 -61°; C7-C8-O9-H20 55°	0.05
3	C1-C2-C4-C5 78°; O6-C7-C8-O9 -57°; C7-C8-O9-H20 54°	0.23
4	C1-C2-C4-C5 73°; O6-C7-C8-O9 61°; C7-C8-O9-H20 -52°	0.41
5	C1-C2-C4-C5 157°; O6-C7-C8-O9 62°; C7-C8-O9-H20 -52°	0.79